Calculated bonds broken and formed (isolated molecules, 298.15 K, bond dissociation enthalpies in kcal/mol, ±0.5 kcal/mol)

C=NC(=O)COC(F)(F)F + methane, C → CCOC(F)(F)F + C=NC=O; broken C-C in C=NC(=O)COC(F)(F)F 66.9, C-H in methane, C 104.7; formed C-C in CCOC(F)(F)F 92.0, C-H in C=NC=O 73.6; ΔH 171.6 - 165.6 = 6.0 kcal/mol

C#CCCS + chlorine, ClCl → hydrogen chloride, Cl + C#CC(Cl)CS; broken H-C in C#CCCS 88.8, Cl-Cl in chlorine, ClCl 57.8; formed H-Cl in hydrogen chloride, Cl 103.0, C-Cl in C#CC(Cl)CS 70.5; ΔH 146.6 - 173.5 = -26.9 kcal/mol

NNc1cc[nH]c1 + hydrogen bromide, Br → NNc1c[nH]c(Br)c1 + hydrogen, [H][H]; broken C-H in NNc1cc[nH]c1 119.4, Br-H in hydrogen bromide, Br 87.2; formed C-Br in NNc1c[nH]c(Br)c1 86.8, H-H in hydrogen, [H][H] 104.1; ΔH 206.6 - 190.9 = 15.7 kcal/mol

C=NOC(=O)CC=O + bromine, BrBr → O=CBr + C=NOC(=O)CBr; broken C-C in C=NOC(=O)CC=O 77.8, Br-Br in bromine, BrBr 46.0; formed C-Br in O=CBr 67.7, C-Br in C=NOC(=O)CBr 62.6; ΔH 123.8 - 130.3 = -6.5 kcal/mol

CCNC(=O)C(N)C(F)(F)F + hydrogen peroxide, OO → CCNC(=O)O + NC(O)C(F)(F)F; broken C-C in CCNC(=O)C(N)C(F)(F)F 78.6, O-O in hydrogen peroxide, OO 50.1; formed C-O in CCNC(=O)O 109.3, C-O in NC(O)C(F)(F)F 91.5; ΔH 128.7 - 200.8 = -72.1 kcal/mol